Reaction energies, computed (isolated molecules, 298.15 K, ±0.03 eV)

reaction: type; reaction enthalpy (eV)
O=S(=O)(NCC(F)(F)F)c1cccc(O)c1 + chlorine (ClCl) = O=S(=O)(NC(Cl)C(F)(F)F)c1cccc(O)c1 + hydrogen chloride (Cl): chlorination of a saturated carbon; -1.158
O=S(=O)(NCC(F)(F)F)c1cccc(O)c1 + nitric acid (O[N+](=O)[O-]) = O=[N+]([O-])c1ccc(O)cc1S(=O)(=O)NCC(F)(F)F + water (O): nitration of the aromatic ring with nitric acid; -1.120
O=S(=O)(NCC(F)(F)F)c1cccc(O)c1 + methane (C) = CCNS(=O)(=O)c1cccc(O)c1 + fluoroform (FC(F)F): exchange of groups with methane; 0.240
O=S(=O)(NCC(F)(F)F)c1cccc(O)c1 + methane (C) = CC(F)(F)F + CNS(=O)(=O)c1cccc(O)c1: exchange of groups with methane; -0.035
C1=CC=CC(c2cccs2)C=C1 + chlorine (ClCl) = Clc1csc(C2C=CC=CC=C2)c1 + hydrogen chloride (Cl): chlorination of the aromatic ring; -1.205
C1=CC=CC(c2cccs2)C=C1 + hydrogen ([H][H]) = C1=CCCC(c2cccs2)C=C1: hydrogenation of the C=C bond; -0.915
C1=CC=CC(c2cccs2)C=C1 + ethylene (C=C) = C1=CC2CCC1C=CC2c1cccs1: Diels-Alder reaction with ethylene; -1.260
C1=CC=CC(c2cccs2)C=C1 + water (O) = OC1CC=CC=CC1c1cccs1: addition of water to the C=C bond; -0.221
CC1CCC(=O)C(CN)C1 + water (O) = CC1CCC(O)(O)C(CN)C1: hydration of the carbonyl group; -0.404
CC1CCC(=O)C(CN)C1 + methanol (CO) = COC1(O)CCC(C)CC1CN: addition of methanol to the carbonyl group; -0.554
CC1CCC(=O)C(CN)C1 + methylamine (CN) = CN=C1CCC(C)CC1CN + water (O): imine formation with methylamine; -0.004
CC1CCC(=O)C(CN)C1 + hydroxylamine (NO) = CC1CCC(=NO)C(CN)C1 + water (O): oxime formation; -0.421